Computed enthalpies of isomers (isolated molecules, 298.15 K, machine-learned potential, ±0.014 eV):

**C5H12N2O2**

isomer: ΔH relative to the lowest isomer listed (eV)
CC(=O)N[C@H](O)CCN: 0.000
COC(=O)NCN(C)C: 0.565
COC(=O)[C@H](N)N(C)C: 0.944
COCC(=O)N(C)CN: 1.123
C[C@H](CCCN)[N+](=O)[O-]: 3.033

**C8H16O2SSi**

CS/C=C/C(=O)OC[Si](C)(C)C: 0.000
CS/C=C\C(=O)OC[Si](C)(C)C: 0.006